## Electron affinities of radicals, computed (gas phase, 298.15 K, ±2 kJ/mol)

radical: anion | electron affinity (kJ/mol)
CC(C)(C)C1C=C[C](C(N)=O)C=C1: CC(C)(C)C1C=C[C-](C(N)=O)C=C1 | 161.9
CCOc1cc(C(C[N]c2ccccc2)N(C)C)c(NC)cn1: CCOc1cc(C(C[N-]c2ccccc2)N(C)C)c(NC)cn1 | 198.6
[CH2]C(=O)Nc1ccc([SiH3])cc1: [CH2-]C(=O)Nc1ccc([SiH3])cc1 | 203.1
CCOc1cc(C(CNc2ccccc2)N(C)C)c([N]C)cn1: CCOc1cc(C(CNc2ccccc2)N(C)C)c([N-]C)cn1 | 203.2
[CH2]C(=O)OCNC(=O)OCCC: [CH2-]C(=O)OCNC(=O)OCCC | 206.4
COc1ccc([CH]C(=O)C(=O)CCCl)cc1: COc1ccc([CH-]C(=O)C(=O)CCCl)cc1 | 238.0
[CH2]S(=O)(=O)c1nccc(F)n1: [CH2-]S(=O)(=O)c1nccc(F)n1 | 254.6
[NH]C(=O)c1c[nH]c(C2CC2)n1: [NH-]C(=O)c1c[nH]c(C2CC2)n1 | 255.5
COc1ccc(CC(=O)C(=O)[CH]CCl)cc1: COc1ccc(CC(=O)C(=O)[CH-]CCl)cc1 | 276.5
CC(=O)[N]c1ccc([SiH3])cc1: CC(=O)[N-]c1ccc([SiH3])cc1 | 277.3
NC(=O)C1=C[N]C(C2CC2)=N1: NC(=O)c1c[n-]c(C2CC2)n1 | 283.0
CC(C)(C)C1C=CC(C([NH])=O)C=C1: CC(C)(C)C1C=CC(C([NH-])=O)C=C1 | 294.5
CCCOC(=O)[N]COC(C)=O: CCCOC(=O)[N-]COC(C)=O | 303.1
CC1=NC(C(F)(F)F)=C[N]1: Cc1nc(C(F)(F)F)c[n-]1 | 309.6
[C]#Cc1ccc(N(C)C)nn1: [C-]#Cc1ccc(N(C)C)nn1 | 314.9